Tautomers (calculated, isolated molecules, 298.15 K, ±0.4 to 0.9 kcal/mol):

tautomer A: tautomer B, ΔH (A to B) (kcal/mol), ΔG (A to B) (kcal/mol)
CC(=O)NC(C)CC#N: CC(O)=NC(C)CC#N, 13.4, 13.7
CC(=O)NC(C)CC#N: C=C(O)NC(C)CC#N, 25.8, 26.5
Oc1cccc(OCS)c1: O=C1C=CC=C(OCS)C1, 14.9, 14.3
CC(=O)NCC(N)CC1CC1: C=C(O)NCC(N)CC1CC1, 25.3, 25.8
CC(=O)NCC(N)CC1CC1: CC(O)=NCC(N)CC1CC1, 12.0, 12.9
COC(=O)CSC12CCCC1(OC(F)(F)F)CC(NN)C2: COC(O)=CSC12CCCC1(OC(F)(F)F)CC(NN)C2, 18.0, 18.6